Electron affinities of radicals (computed, gas phase, 298.15 K, ±0.5 kcal/mol)

radical,anion,electron affinity (kcal/mol)
[O]c1cc(-c2cccs2)ccn1,[O-]c1cc(-c2cccs2)ccn1,66.9
COC1CS[C](C(=O)O)N1,COC1CS[C-](C(=O)O)N1,29.5
COC1CSC(C(=O)O)[N]1,COC1CSC(C(=O)O)[N-]1,64.0
[O]C(=O)C(CO)CO,O=C([O-])C(CO)CO,93.5
O=C(O)[C](CO)CO,O=C(O)[C-](CO)CO,55.4